Calculated positions (Å), relaxed molecules. Atoms in the order of the SMILES, hydrogens last

C=C[C@@H](CN)OC(=O)CCC(=O)O

atom x y z
C1 -2.069 0.253 -2.882
C2 -0.994 0.386 -2.108
C3 -0.467 -0.732 -1.272
C4 0.971 -1.105 -1.605
N5 1.864 0.031 -1.394
O6 -0.522 -0.267 0.104
C7 -0.546 -1.214 1.054
O8 -0.582 -2.397 0.834
C9 -0.541 -0.621 2.444
C10 -0.380 0.886 2.502
C11 0.939 1.337 1.942
O12 1.899 0.630 1.759
O13 0.948 2.653 1.681
H14 -2.623 -0.675 -2.917
H15 -2.419 1.064 -3.503
H16 -0.433 1.310 -2.077
H17 -1.102 -1.613 -1.358
H18 1.237 -1.991 -1.023
H19 0.995 -1.381 -2.660
H20 2.057 0.140 -0.405
H21 2.750 -0.144 -1.844
H22 -1.474 -0.920 2.918
H23 0.263 -1.118 2.985
H24 -1.172 1.401 1.963
H25 -0.423 1.229 3.536
H26 1.823 2.860 1.330

NC(=O)[C@@H]1C[C@@H]1CCO

atom x y z
N1 1.710 -0.053 -2.122
C2 1.478 0.024 -0.783
O3 1.916 -0.808 -0.006
C4 0.665 1.196 -0.360
C5 0.764 1.646 1.075
C6 -0.491 0.989 0.613
C7 -0.879 -0.384 1.094
C8 -1.632 -1.164 0.031
O9 -2.038 -2.444 0.484
H10 2.183 -0.867 -2.469
H11 1.246 0.554 -2.768
H12 0.520 1.962 -1.108
H13 0.764 2.709 1.262
H14 1.421 1.050 1.691
H15 -1.325 1.653 0.421
H16 -1.510 -0.290 1.980
H17 0.016 -0.938 1.377
H18 -2.549 -0.644 -0.245
H19 -1.016 -1.250 -0.870
H20 -1.245 -2.938 0.705

CC[C@@H](C#N)CO

atom x y z
C1 2.191 -0.040 0.076
C2 0.869 -0.041 -0.677
C3 -0.339 -0.228 0.242
C4 -0.429 0.856 1.225
N5 -0.555 1.730 1.973
C6 -1.651 -0.283 -0.546
O7 -2.771 -0.519 0.274
H8 3.028 0.067 -0.613
H9 2.326 -0.971 0.626
H10 2.234 0.782 0.789
H11 0.751 0.891 -1.231
H12 0.854 -0.852 -1.407
H13 -0.239 -1.162 0.800
H14 -1.763 0.639 -1.124
H15 -1.598 -1.118 -1.242
H16 -2.905 0.248 0.837